Conformers of CS[C@H]1CC[C@H]1C(C)(C)C, computed (isolated molecules, atoms numbered as in the SMILES, hydrogens last, machine-learned potential, ±0.4 kJ/mol):

conformer: shape | relative energy (kJ/mol)
1: C1-S2-C3-C4 75°; C5-C6-C7-C8 47° | 0.00
2: C1-S2-C3-C4 164°; C5-C6-C7-C8 -69° | 1.21
3: C1-S2-C3-C4 -36°; C5-C6-C7-C8 50° | 8.55
4: C1-S2-C3-C4 143°; C5-C6-C7-C8 164° | 11.65
5: C1-S2-C3-C4 0°; C5-C6-C7-C8 -65° | 14.74